Computed geometry and vibrations (gas phase, Å, at the energy minimum)

C=C[C@H](NC(C)=O)OC(=O)C[S@@](C)=O, C8H13NO4S

27
C=C[C@H](NC(C)=O)OC(=O)C[S@@](C)=O
H 3.263 1.555 -2.323
C -3.679 -1.278 -1.968
H 1.270 1.218 3.068
O -0.135 -2.132 1.383
H -3.198 -1.795 -2.797
H 1.723 2.069 0.344
H -1.501 0.963 1.746
H -1.077 1.756 3.363
H -4.162 -1.979 -1.290
C 2.908 0.595 -0.469
H -4.405 -0.563 -2.347
H 3.493 2.637 -0.939
O 0.078 -0.205 0.226
C -1.472 -1.781 -0.571
C -0.444 -1.415 0.472
S -2.456 -0.336 -1.051
H -2.129 -2.544 -0.159
C 3.633 1.621 -1.302
O 3.122 -0.596 -0.561
N 1.981 1.100 0.408
H 1.680 -0.652 1.428
H 4.691 1.377 -1.312
C -0.749 1.235 2.475
C 0.539 0.941 2.318
H -0.963 -2.156 -1.460
C 1.116 0.231 1.133
O -3.126 0.136 0.184

Vibrational wavenumbers, cm⁻¹: 11, 30, 37, 64, 66, 86, 87, 106, 131, 187, 215, 228, 250, 290, 312, 337, 366, 390, 437, 475, 506, 552, 596, 626, 648, 689, 698, 720, 759, 894, 913, 950, 956, 967, 986, 991, 1008, 1023, 1039, 1060, 1110, 1130, 1157, 1186, 1249, 1257, 1298, 1321, 1335, 1348, 1405, 1407, 1426, 1455, 1467, 1476, 1480, 1496, 1535, 1700, 1768, 1812, 3044, 3059, 3061, 3118, 3139, 3139, 3147, 3150, 3159, 3159, 3171, 3244, 3639
Zero-point energy: 555 kJ/mol
Entropy at 298.15 K (vibrations below 60 cm^-1 counted as 60): 548.1 J/(mol K)
Rotational constants (GHz): 0.911, 0.355, 0.321

CCN(C(=O)O)N(C)C, C5H12N2O2

21
CCN(C(=O)O)N(C)C
H 2.145 1.994 0.753
H -0.496 -2.976 -1.273
H -0.525 -2.377 0.388
C -1.691 0.902 -0.535
N 0.392 0.885 0.622
O -2.481 0.492 -1.348
H 0.984 -0.967 -1.045
H -1.124 2.061 0.794
C -0.789 -2.138 -0.641
H -0.353 -0.667 -2.147
H 1.319 0.472 2.435
H -0.175 -0.434 2.133
C 1.579 1.457 -0.006
C 0.738 -0.055 1.682
H 2.231 0.696 -0.447
O -1.921 1.971 0.241
H -1.867 -2.015 -0.708
C -0.099 -0.866 -1.107
H 1.269 2.154 -0.779
N -0.469 0.307 -0.324
H 1.333 -0.898 1.312

Vibrational wavenumbers, cm⁻¹: 51, 98, 108, 140, 213, 223, 243, 275, 316, 345, 384, 472, 496, 580, 597, 741, 759, 777, 788, 947, 976, 1039, 1073, 1115, 1120, 1165, 1187, 1218, 1259, 1286, 1311, 1376, 1394, 1416, 1441, 1464, 1467, 1487, 1490, 1499, 1506, 1510, 1517, 1523, 1820, 2997, 3002, 3046, 3065, 3099, 3101, 3109, 3124, 3144, 3146, 3149, 3595
Zero-point energy: 477 kJ/mol
Entropy at 298.15 K (vibrations below 60 cm^-1 counted as 60): 412.8 J/(mol K)
Rotational constants (GHz): 1.881, 1.539, 1.065

NC[C@H]1CCC[C@@H](CC(=O)[C@@H]2CCCCc3ccccc32)C1, C20H29NO

51
NC[C@H]1CCC[C@@H](CC(=O)[C@@H]2CCCCc3ccccc32)C1
H 0.621 2.127 -1.732
H -0.210 -4.975 -2.248
C -0.441 2.303 0.098
C -2.052 1.751 1.828
H -0.610 -0.196 -1.236
C 1.905 4.295 -1.030
C -2.770 2.901 1.535
C 1.970 2.966 -0.284
C 0.838 2.005 -0.662
H -0.281 -5.325 3.764
H -0.116 -5.636 0.147
C -0.307 -4.596 -0.123
C 0.293 -3.660 0.923
H -1.395 -4.457 -0.137
H -1.422 5.238 -1.328
H 0.570 -1.552 1.245
O 2.174 0.225 0.223
H 0.485 -2.669 -2.892
H 0.144 -3.184 3.002
H 2.786 4.884 -0.767
H -1.020 -2.649 -1.985
H 1.747 -2.093 -0.843
C 0.450 -0.464 -1.284
H 0.768 6.073 -1.348
H -3.673 3.137 2.081
N -0.005 -5.241 2.796
C 0.661 5.143 -0.786
C 0.668 -1.913 -0.879
H 2.922 2.483 -0.507
H -0.975 -1.973 0.502
H 1.325 -4.542 -1.516
H -0.541 -5.930 2.286
C 0.098 -2.205 0.507
C 1.246 0.548 -0.486
H 1.954 3.129 0.795
H 0.746 -0.316 -2.330
C 0.255 -4.316 -1.513
C -1.154 3.478 -0.185
H -1.377 -3.676 2.261
C 0.053 -2.859 -1.907
H -2.864 4.661 0.314
C -0.895 1.460 1.112
H -0.340 0.565 1.359
H -2.383 1.081 2.609
C -2.314 3.755 0.537
H 1.367 -3.863 0.988
H -0.525 3.996 -2.175
C -0.301 -3.896 2.303
H 0.599 5.418 0.270
C -0.656 4.473 -1.198
H 1.981 4.094 -2.104

Vibrational wavenumbers, cm⁻¹: 23, 26, 47, 79, 82, 94, 114, 119, 141, 146, 191, 201, 218, 244, 247, 269, 292, 309, 323, 337, 359, 369, 414, 422, 436, 444, 468, 487, 495, 522, 552, 579, 585, 625, 713, 742, 761, 768, 793, 799, 828, 836, 843, 855, 868, 872, 881, 909, 916, 925, 954, 962, 973, 977, 981, 986, 998, 1033, 1043, 1061, 1069, 1078, 1093, 1100, 1104, 1111, 1118, 1123, 1138, 1152, 1159, 1178, 1184, 1195, 1202, 1210, 1220, 1244, 1251, 1266, 1273, 1283, 1295, 1305, 1308, 1312, 1327, 1330, 1339, 1346, 1355, 1371, 1372, 1380, 1384, 1387, 1391, 1396, 1401, 1405, 1418, 1433, 1453, 1483, 1485, 1488, 1488, 1490, 1494, 1497, 1500, 1504, 1513, 1531, 1626, 1651, 1662, 1768, 2957, 2985, 2994, 2996, 3002, 3006, 3010, 3018, 3022, 3024, 3026, 3030, 3045, 3054, 3060, 3064, 3066, 3069, 3072, 3074, 3076, 3081, 3093, 3169, 3180, 3192, 3205, 3511, 3593
Zero-point energy: 1201 kJ/mol
Entropy at 298.15 K (vibrations below 60 cm^-1 counted as 60): 615.5 J/(mol K)
Rotational constants (GHz): 0.507, 0.139, 0.125

CC(=O)N/C=C/[C@H](C=O)c1ccc(C)cc1, C13H15NO2

31
CC(=O)N/C=C/[C@H](C=O)c1ccc(C)cc1
C -0.124 0.399 1.706
C 0.743 -1.176 -1.082
H -1.162 -4.551 -2.891
O 3.185 -1.260 2.012
C -0.635 2.921 0.686
C 2.074 0.252 0.484
C 0.540 2.259 0.350
C 0.808 0.989 0.851
N 0.582 -2.263 -1.938
H -3.634 2.778 1.146
H 0.066 -0.591 2.102
O -1.579 -1.817 -2.461
C 1.877 -0.922 -0.429
H -0.143 -0.564 -0.998
H 2.746 0.978 0.006
H -2.005 0.591 2.708
H -3.215 2.751 2.855
C -1.572 2.334 1.534
C -0.606 -3.779 -3.420
C -1.295 1.064 2.042
C -2.857 3.035 1.867
H 2.728 -1.585 -0.538
H 1.254 2.733 -0.312
C 2.801 -0.146 1.757
H -2.730 4.116 1.845
H 1.351 -2.895 -2.067
H -0.826 3.908 0.285
H 2.965 0.687 2.464
H 0.394 -4.150 -3.636
C -0.602 -2.528 -2.578
H -1.126 -3.568 -4.350

Vibrational wavenumbers, cm⁻¹: 27, 29, 33, 34, 43, 60, 73, 100, 122, 171, 198, 212, 273, 304, 334, 363, 384, 402, 413, 497, 509, 532, 591, 622, 643, 650, 702, 737, 747, 821, 831, 836, 854, 927, 963, 978, 986, 995, 1006, 1010, 1034, 1042, 1058, 1065, 1090, 1131, 1203, 1207, 1210, 1243, 1249, 1280, 1306, 1317, 1321, 1334, 1355, 1406, 1415, 1418, 1445, 1478, 1496, 1497, 1502, 1536, 1555, 1623, 1665, 1730, 1766, 1776, 2933, 2982, 3040, 3057, 3108, 3129, 3135, 3158, 3160, 3168, 3168, 3184, 3186, 3222, 3646
Zero-point energy: 664 kJ/mol
Entropy at 298.15 K (vibrations below 60 cm^-1 counted as 60): 561.2 J/(mol K)
Rotational constants (GHz): 0.606, 0.323, 0.234

CC(=O)N/C=C\[C@H](C=O)c1ccc(C)cc1, C13H15NO2

31
CC(=O)N/C=C\[C@H](C=O)c1ccc(C)cc1
H -4.360 4.066 0.344
C 2.811 -0.859 -1.908
C -0.361 0.135 -0.068
H 4.292 -3.569 -2.069
C -0.448 0.563 1.381
H 1.281 0.621 -2.172
H 5.126 -2.935 -0.657
C -3.421 2.682 1.644
C 1.415 -1.611 0.361
O -2.597 -0.403 -0.773
H -0.499 1.006 -0.715
C -4.540 3.056 0.708
H 5.171 -2.048 -2.181
H -1.435 1.682 2.888
C -1.540 -0.786 -0.325
C 1.641 -0.194 -1.557
H 0.329 0.239 2.057
C 2.582 -2.275 0.004
H 3.353 -0.552 -2.793
H -4.620 2.383 -0.143
C 3.298 -1.911 -1.137
H -1.395 -1.840 -0.036
H 2.943 -3.086 0.623
C 4.543 -2.654 -1.532
O -3.326 3.127 2.769
H -5.473 3.061 1.265
H -2.674 1.406 0.210
H 0.886 -1.911 1.256
C -1.423 1.346 1.862
N -2.489 1.819 1.112
C 0.929 -0.558 -0.417

Vibrational wavenumbers, cm⁻¹: 26, 28, 34, 45, 56, 76, 104, 132, 139, 163, 204, 214, 246, 328, 360, 390, 413, 416, 440, 519, 535, 573, 593, 608, 648, 656, 673, 733, 746, 796, 828, 854, 876, 949, 962, 981, 986, 1005, 1009, 1018, 1039, 1058, 1060, 1066, 1077, 1132, 1162, 1205, 1217, 1243, 1253, 1263, 1291, 1298, 1333, 1358, 1396, 1407, 1412, 1419, 1447, 1480, 1497, 1498, 1502, 1545, 1555, 1623, 1665, 1701, 1751, 1773, 2958, 3039, 3040, 3057, 3108, 3130, 3136, 3160, 3165, 3170, 3182, 3187, 3204, 3227, 3564
Zero-point energy: 666 kJ/mol
Entropy at 298.15 K (vibrations below 60 cm^-1 counted as 60): 549.4 J/(mol K)
Rotational constants (GHz): 1.635, 0.198, 0.191

CSc1nnsc1Sc1cnc2c(n1)CCCCC2, C12H14N4S3

33
CSc1nnsc1Sc1cnc2c(n1)CCCCC2
H 1.886 0.758 -2.226
S -0.762 -3.704 0.368
H -0.230 1.850 -0.327
N 2.252 -1.275 1.315
C 0.556 2.002 -1.073
H 3.155 2.852 1.101
C -2.116 -2.967 -0.435
C -2.883 -1.903 0.002
H -3.957 0.739 0.625
C -4.007 0.073 1.480
C 0.959 0.643 -1.655
H 2.457 2.971 -1.248
C 2.400 2.156 0.732
S -2.598 -1.051 1.494
H -4.938 -0.483 1.461
C 2.138 -0.337 0.372
H 1.445 -3.016 2.086
C 3.090 0.820 0.434
N 0.266 -1.429 -0.625
H 0.114 2.597 -1.874
H 3.812 0.590 1.215
C 0.381 -2.341 0.331
H 0.192 0.286 -2.339
N -3.884 -1.553 -0.853
H -3.932 0.642 2.404
H 3.640 0.903 -0.509
N -3.938 -2.290 -1.920
H 1.684 2.013 1.545
C 1.709 2.796 -0.468
C 1.134 -0.416 -0.608
C 1.370 -2.272 1.304
H 1.338 3.779 -0.171
S -2.730 -3.434 -1.941

Vibrational wavenumbers, cm⁻¹: 12, 18, 29, 45, 68, 101, 134, 147, 164, 186, 196, 221, 236, 268, 291, 328, 340, 364, 386, 420, 422, 456, 473, 522, 536, 539, 558, 640, 649, 653, 681, 716, 734, 804, 820, 820, 845, 864, 896, 919, 943, 956, 974, 983, 987, 998, 1046, 1078, 1092, 1111, 1123, 1169, 1181, 1192, 1235, 1243, 1252, 1256, 1273, 1294, 1308, 1354, 1363, 1373, 1380, 1391, 1402, 1423, 1442, 1463, 1468, 1482, 1485, 1486, 1490, 1496, 1502, 1578, 1594, 3014, 3024, 3024, 3030, 3031, 3063, 3068, 3077, 3080, 3110, 3112, 3161, 3168, 3180
Zero-point energy: 661 kJ/mol
Entropy at 298.15 K (vibrations below 60 cm^-1 counted as 60): 573.8 J/(mol K)
Rotational constants (GHz): 0.467, 0.200, 0.181